Geometry, calculated (gas phase, Å, at the energy minimum):

29
C11H12O6
H 2.1632 0.0747 -4.3519
H -0.2781 0.9980 -6.6697
O -0.7651 0.4970 -2.1992
O 0.3981 1.4206 4.1395
H 1.1249 1.2487 -3.5160
C 1.1491 0.7666 5.1437
H -1.6977 1.1985 0.1963
C -0.1046 -0.5078 -2.1832
C -0.1583 -1.3497 1.7871
C -0.8791 -0.6906 0.7989
C -1.3316 -1.4287 -0.4213
O 0.9538 -0.7470 -2.9731
C -1.1507 0.6703 0.9647
H 2.0866 0.3771 4.7434
H 0.5806 -0.0485 5.5943
H -0.9196 2.3979 2.2286
C 1.1703 0.2507 -3.9472
O -0.2666 -1.5591 -1.3955
H 0.0611 -2.4037 1.6739
O 0.3927 1.1045 -5.9838
C 0.1557 0.1522 -5.0628
O -0.7252 -0.6544 -5.1390
H -1.5864 -2.4578 -0.1861
C 0.2938 -0.6833 2.9234
H 0.8499 -1.2261 3.6715
C -0.7136 1.3465 2.0897
H 1.3611 1.5185 5.8959
H -2.1771 -0.9373 -0.8958
C 0.0126 0.6723 3.0735
SMILES: COc1ccc(COC(=O)OCC(=O)O)cc1

30
C11H13NO5
H -3.3275 -5.1702 -0.3155
O 1.4102 1.2278 1.0628
C 0.0049 -1.6029 1.5812
H 2.8842 -0.1450 0.5757
H 0.1300 -3.0209 -1.9960
O 0.8285 2.9423 -0.1019
H -2.3310 -4.9406 1.1372
O -1.7332 -3.9899 -0.6083
H -0.0381 -1.2141 2.5907
C 1.9680 -0.1084 1.1594
C 0.8122 3.6586 -1.3402
C 1.0283 -1.6655 -0.5853
H -3.4017 -3.6331 0.5725
C 0.1074 -2.6119 -0.9963
C 1.4700 1.7686 -0.1481
H -1.6808 -2.8880 1.8831
C -0.8783 -3.0590 -0.1139
C -0.0680 4.8840 -1.2116
H 1.7811 -1.3107 -1.2751
O -0.1751 5.6421 -2.1547
H 1.8173 3.9753 -1.6087
C 0.9893 -1.1475 0.7127
H -1.2868 5.8468 0.0907
C -0.9323 -2.5528 1.1826
O 2.0046 1.3088 -1.1212
C -2.7523 -4.4514 0.2576
H -0.5570 4.3938 0.7201
N -0.6956 5.0458 -0.0280
H 0.4242 3.0285 -2.1372
H 2.1975 -0.2105 2.2160
SMILES: COc1ccc(COC(=O)OCC(N)=O)cc1

28
C11H12O5
H 2.1385 0.4395 1.8955
C -3.7060 1.2176 0.7639
C -1.8665 1.1687 -1.5203
H 0.4375 1.7342 -2.2877
C 0.2573 0.6645 -2.3523
C 3.0546 -1.5799 3.0442
H 1.0824 1.6460 0.0371
H 0.5889 0.2901 -3.3162
H -2.9270 0.4594 0.9547
C 0.9086 -0.0703 -1.2248
H -5.0049 1.1929 -0.9280
C 1.1415 -1.4461 -1.3210
O 2.6553 -2.2354 1.8555
O -4.3086 1.7568 1.6545
O -1.4448 2.0494 -0.8148
O -1.1756 0.4351 -2.3787
H 1.9046 -3.2051 -0.3424
H 0.8626 -1.9734 -2.2242
C 1.7200 -2.1427 -0.2778
C 2.0875 -1.4691 0.8906
C 1.2734 0.5860 -0.0570
H 2.1998 -1.1338 3.5547
H 3.4933 -2.3463 3.6737
C -3.9942 1.5144 -0.6913
H -3.8978 2.5840 -0.8653
C 1.8658 -0.0998 1.0023
O -3.1439 0.7718 -1.5621
H 3.7977 -0.8084 2.8374
SMILES: COc1ccc(COC(=O)OCC=O)cc1